## Proton affinities (calculated, isolated molecules, 298.15 K, ±0.03 eV)

### C#Cc1cccc(C(=O)CC(=O)O)c1

{"ion_formed": "C#Cc1cccc(C(=[OH+])CC(=O)O)c1", "atom": "O", "proton_affinity_ev": 9.149}

### C#Cc1cccc(C(=O)CC(C)=O)c1

{"ion_formed": "C#Cc1cccc(C(=[OH+])CC(C)=O)c1", "atom": "O", "proton_affinity_ev": 9.258}

### C#Cc1cccc(C(=O)CC(C)C)c1

{"ion_formed": "C#Cc1cccc(C(=[OH+])CC(C)C)c1", "atom": "O", "proton_affinity_ev": 8.974}

### C#Cc1cccc(C(=O)CC(N)=O)c1

{"ion_formed": "C#Cc1cccc(C(=O)CC(N)=[OH+])c1", "atom": "O", "proton_affinity_ev": 9.457}

### C#Cc1cccc(C(=O)CC2CC2)c1

{"ion_formed": "C#Cc1cccc(C(=[OH+])CC2CC2)c1", "atom": "O", "proton_affinity_ev": 9.152}

### C#Cc1cccc(C(=O)CC=C)c1

{"ion_formed": "C#Cc1cccc(C(=[OH+])CC=C)c1", "atom": "O", "proton_affinity_ev": 9.048}

### C#Cc1cccc(C(=O)CCC)c1

{"ion_formed": "C#Cc1cccc(C(=[OH+])CCC)c1", "atom": "O", "proton_affinity_ev": 8.935}

### C#Cc1cccc(C(=O)CCO)c1

{"ion_formed": "C#Cc1cccc(C(=[OH+])CCO)c1", "atom": "O", "proton_affinity_ev": 8.816}

### C#Cc1cccc(C(=O)CN)c1

{"ion_formed": "C#Cc1cccc(C(=O)C[NH3+])c1", "atom": "N", "proton_affinity_ev": 9.581}
{"ion_formed": "C#Cc1cccc(C(=[OH+])CN)c1", "atom": "O", "proton_affinity_ev": 9.379}

### C#Cc1cccc(C(=O)CNC(C)=O)c1

{"ion_formed": "C#Cc1cccc(C(=O)CNC(C)=[OH+])c1", "atom": "O", "proton_affinity_ev": 9.426}

### C#Cc1cccc(C(=O)CO)c1

{"ion_formed": "C#Cc1cccc(C(=[OH+])CO)c1", "atom": "O", "proton_affinity_ev": 8.510}

### C#Cc1cccc(C(=O)COC(C)=O)c1

{"ion_formed": "C#Cc1cccc(C(=[OH+])COC(C)=O)c1", "atom": "O", "proton_affinity_ev": 9.050}